Bonds broken and formed, calculated (gas phase, 298.15 K, bond dissociation enthalpies in kJ/mol, ±2 kJ/mol):

CC(CCC(N)=O)C(N)=O + [H][H] → CC(C)C(N)=O + CC(N)=O; broken C-C in CC(CCC(N)=O)C(N)=O 379.8, H-H in [H][H] 435.4; formed C-H in CC(C)C(N)=O 427.2, C-H in CC(N)=O 412.2; ΔH 815.2 - 839.4 = -24.2 kJ/mol

O=CC1CC(c2ccccc2)CO1 + ClCl → Cl + O=CC1CC(c2cccc(Cl)c2)CO1; broken H-C in O=CC1CC(c2ccccc2)CO1 471.3, Cl-Cl in ClCl 242.0; formed H-Cl in Cl 431.1, C-Cl in O=CC1CC(c2cccc(Cl)c2)CO1 404.0; ΔH 713.3 - 835.1 = -121.8 kJ/mol

CC(C)C=CC(=O)O + C → CC + CCC=CC(=O)O; broken C-C in CC(C)C=CC(=O)O 301.6, C-H in C 438.0; formed C-C in CC 376.5, C-H in CCC=CC(=O)O 345.9; ΔH 739.6 - 722.4 = 17.2 kJ/mol